Calculated reaction enthalpies from bond strengths (isolated molecules, 298.15 K, bond dissociation enthalpies in kcal/mol, from a machine-learned potential, ±0.5 kcal/mol):

CSC(C)(C)CC#N + N -> CSC(C)(C)N + CC#N
Broken: C-C in CSC(C)(C)CC#N 76.3, N-H in N 107.2
Formed: C-N in CSC(C)(C)N 82.0, C-H in CC#N 96.3
ΔH = 183.5 - 178.3 = 5.2 kcal/mol